# Calculated conformers (gas phase, atoms numbered as in the SMILES, hydrogens last, ±0.004 eV)

## CS(=O)(=O)[C@@H]1CC[C@@H]2C[C@]3(CN)C[C@H](/C=N/O)[C@H](F)C[C@@H]3CC[C@@H]21

| conformer | shape | relative energy (eV) |
| --- | --- | --- |
| 1 | C1-S2-C5-C6 -60°; C9-C10-C11-N12 -60°; C10-C11-N12-H38 -161°; C13-C14-C15-N16 120°; C15-N16-O17-H44 179°; C9 on C10 equatorial; C11 on C10 axial; C15 on C14 equatorial; F19 on C18 axial; C22 on C21 axial | 0.000 |
| 2 | C1-S2-C5-C6 -58°; C9-C10-C11-N12 -44°; C10-C11-N12-H38 -69°; C13-C14-C15-N16 117°; C15-N16-O17-H44 -179° | 0.030 |
| 3 | C1-S2-C5-C6 -73°; C9-C10-C11-N12 72°; C10-C11-N12-H38 -164°; C13-C14-C15-N16 118°; C15-N16-O17-H44 -180°; C9 on C10 equatorial; C11 on C10 axial; C15 on C14 equatorial; F19 on C18 axial; C22 on C21 axial | 0.038 |
| 4 | C1-S2-C5-C6 -73°; C9-C10-C11-N12 70°; C10-C11-N12-H38 -84°; C13-C14-C15-N16 116°; C15-N16-O17-H44 -180°; C9 on C10 equatorial; C11 on C10 axial; C15 on C14 equatorial; F19 on C18 axial; C22 on C21 axial | 0.050 |
| 5 | C1-S2-C5-C6 -54°; C9-C10-C11-N12 61°; C10-C11-N12-H38 -167°; C13-C14-C15-N16 117°; C15-N16-O17-H44 179°; C9 on C10 equatorial; C11 on C10 axial; C15 on C14 equatorial; F19 on C18 axial; C22 on C21 axial | 0.063 |

## CS(=O)(=O)[C@@H]1CC[C@@H]2C[C@]3(CN)C[C@H](/C=N/O)[C@H](F)C[C@H]3CC[C@H]21

| conformer | shape | relative energy (eV) |
| --- | --- | --- |
| 1 | C1-S2-C5-C6 180°; C9-C10-C11-N12 -67°; C10-C11-N12-H38 165°; C13-C14-C15-N16 116°; C15-N16-O17-H44 180°; C9 on C10 equatorial; C11 on C10 axial; C15 on C14 equatorial; F19 on C18 axial; C22 on C21 equatorial | 0.000 |
| 2 | C1-S2-C5-C6 -69°; C9-C10-C11-N12 -58°; C10-C11-N12-H38 168°; C13-C14-C15-N16 116°; C15-N16-O17-H44 -179°; C9 on C10 equatorial; C11 on C10 axial; C15 on C14 equatorial; F19 on C18 axial; C22 on C21 equatorial | 0.011 |
| 3 | C1-S2-C5-C6 -71°; C9-C10-C11-N12 -70°; C10-C11-N12-H38 -63°; C13-C14-C15-N16 115°; C15-N16-O17-H44 -180°; C9 on C10 equatorial; C11 on C10 axial; C15 on C14 equatorial; F19 on C18 axial; C22 on C21 equatorial | 0.024 |
| 4 | C1-S2-C5-C6 179°; C9-C10-C11-N12 -69°; C10-C11-N12-H38 75°; C13-C14-C15-N16 122°; C15-N16-O17-H44 179°; C9 on C10 equatorial; C11 on C10 axial; C15 on C14 equatorial; F19 on C18 axial; C22 on C21 equatorial | 0.045 |
| 5 | C1-S2-C5-C6 177°; C9-C10-C11-N12 -56°; C10-C11-N12-H38 -167°; C13-C14-C15-N16 122°; C15-N16-O17-H44 180°; C9 on C10 equatorial; C11 on C10 axial; C15 on C14 equatorial; F19 on C18 axial; C22 on C21 equatorial | 0.051 |

## CS(=O)(=O)[C@@H]1CC[C@@H]2C[C@]3(CN)C[C@H](/C=N\O)[C@H](F)C[C@H]3CC[C@@H]21

| conformer | shape | relative energy (eV) |
| --- | --- | --- |
| 1 | C1-S2-C5-C6 -160°; C9-C10-C11-N12 -58°; C10-C11-N12-H38 71°; C13-C14-C15-N16 155°; C15-N16-O17-H44 -178°; C9 on C10 equatorial; C11 on C10 axial; C15 on C14 equatorial; F19 on C18 axial; C22 on C21 equatorial | 0.000 |
| 2 | C1-S2-C5-C6 -74°; C9-C10-C11-N12 -64°; C10-C11-N12-H38 72°; C13-C14-C15-N16 154°; C15-N16-O17-H44 -178°; C9 on C10 equatorial; C11 on C10 axial; C15 on C14 equatorial; F19 on C18 axial; C22 on C21 equatorial | 0.007 |
| 3 | C1-S2-C5-C6 61°; C9-C10-C11-N12 -62°; C10-C11-N12-H38 -65°; C13-C14-C15-N16 81°; C15-N16-O17-H44 177°; C9 on C10 equatorial; C11 on C10 axial; C15 on C14 equatorial; F19 on C18 axial; C22 on C21 equatorial | 0.066 |
| 4 | C1-S2-C5-C6 -75°; C9-C10-C11-N12 -169°; C10-C11-N12-H38 82°; C13-C14-C15-N16 84°; C15-N16-O17-H44 178°; C9 on C10 equatorial; C11 on C10 axial; C15 on C14 equatorial; F19 on C18 axial; C22 on C21 equatorial | 0.083 |